Enthalpies of homolysis, computed (gas phase, 298.15 K, some bonds left out, machine-learned potential, ±1.8 kJ/mol)

**COCCC(OC)OC**

| bond | radicals formed | enthalpy of homolysis (kJ/mol) |
| --- | --- | --- |
| C-O | [CH3] (methyl radical) + COC(CC[O])OC | 351 |
| C-O | C[O] (methoxy radical) + [CH2]CC(OC)OC | 359 |
| C-C | [CH2]OC + [CH2]C(OC)OC | 368 |
| C-C | [CH2]COC + CO[CH]OC | 375 |
| C-O | CO[CH]CCOC + C[O] (methoxy radical) | 372 |
| C-O | COCCC([O])OC + [CH3] (methyl radical) | 342 |
| C-H | [CH2]OCCC(OC)OC + [H] (hydrogen atom) | 402 |
| C-H | CO[CH]CC(OC)OC + [H] (hydrogen atom) | 399 |
| C-H | COC[CH]C(OC)OC + [H] (hydrogen atom) | 424 |
| C-H | COCC[C](OC)OC + [H] (hydrogen atom) | 404 |
| C-H | [CH2]OC(CCOC)OC + [H] (hydrogen atom) | 409 |

**C#CC(=C)C (isopropenylacetylene)**

| bond | radicals formed | enthalpy of homolysis (kJ/mol) |
| --- | --- | --- |
| C-C | [C]#C + C=[C]C | 566 |
| C-C | C#C[C]=C + [CH3] (methyl radical) | 386 |
| C-H | [C]#CC(=C)C + [H] (hydrogen atom) | 548 |
| C-H | [CH]=C(C)C#C + [H] (hydrogen atom) | 473 |
| C-H | C#CC([CH2])=C + [H] (hydrogen atom) | 373 |

**C#CC(C)=C[SiH3]**

| bond | radicals formed | enthalpy of homolysis (kJ/mol) |
| --- | --- | --- |
| C-C | [C]#C + C[C]=C[SiH3] | 558 |
| C-C | C#C[C]=C[SiH3] + [CH3] (methyl radical) | 377 |
| C-Si | [CH]=C(C)C#C + [SiH3] | 415 |
| C-H | [C]#CC(C)=C[SiH3] + [H] (hydrogen atom) | 548 |
| C-H | C#CC([CH2])=C[SiH3] + [H] (hydrogen atom) | 370 |
| Si-H | C#CC(C)=C[SiH2] + [H] (hydrogen atom) | 373 |